Computed conformers (isolated molecules, atoms numbered as in the SMILES, hydrogens last, ±0.4 kJ/mol)

CN(/C=C/c1ccc(F)cc1)C[C@H]1CO1

{"conformer": "1", "shape": "C1-N2-C3-C4 5°; C3-C4-C5-C6 -24°; C1-N2-C12-C13 65°; N2-C12-C13-C14 -151°", "energy_above_the_lowest_kj_per_mol": 0.0}
{"conformer": "2", "shape": "C1-N2-C3-C4 -2°; C3-C4-C5-C6 -157°; C1-N2-C12-C13 -74°; N2-C12-C13-C14 -21°", "energy_above_the_lowest_kj_per_mol": 0.5}
{"conformer": "3", "shape": "C1-N2-C3-C4 -6°; C3-C4-C5-C6 21°; C1-N2-C12-C13 -68°; N2-C12-C13-C14 96°", "energy_above_the_lowest_kj_per_mol": 3.2}
{"conformer": "4", "shape": "C1-N2-C3-C4 -153°; C3-C4-C5-C6 22°; C1-N2-C12-C13 69°; N2-C12-C13-C14 -152°", "energy_above_the_lowest_kj_per_mol": 3.5}
{"conformer": "5", "shape": "C1-N2-C3-C4 5°; C3-C4-C5-C6 -22°; C1-N2-C12-C13 72°; N2-C12-C13-C14 98°", "energy_above_the_lowest_kj_per_mol": 4.5}

CN(/C=C\c1ccc(F)cc1)C[C@H]1CO1

{"conformer": "1", "shape": "C1-N2-C3-C4 174°; C3-C4-C5-C6 -30°; C1-N2-C12-C13 67°; N2-C12-C13-C14 -152°", "energy_above_the_lowest_kj_per_mol": 0.0}
{"conformer": "2", "shape": "C1-N2-C3-C4 -12°; C3-C4-C5-C6 -46°; C1-N2-C12-C13 79°; N2-C12-C13-C14 -144°", "energy_above_the_lowest_kj_per_mol": 1.8}
{"conformer": "3", "shape": "C1-N2-C3-C4 -171°; C3-C4-C5-C6 -157°; C1-N2-C12-C13 -64°; N2-C12-C13-C14 101°", "energy_above_the_lowest_kj_per_mol": 4.9}
{"conformer": "4", "shape": "C1-N2-C3-C4 172°; C3-C4-C5-C6 -121°; C1-N2-C12-C13 -83°; N2-C12-C13-C14 -19°", "energy_above_the_lowest_kj_per_mol": 5.6}
{"conformer": "5", "shape": "C1-N2-C3-C4 -15°; C3-C4-C5-C6 -46°; C1-N2-C12-C13 82°; N2-C12-C13-C14 92°", "energy_above_the_lowest_kj_per_mol": 5.6}